**Geometry, calculated (gas phase, Å, at the energy minimum)**

20
C9H9ClO
H 1.647 -1.074 1.677
C -0.223 -1.323 -1.129
C -0.736 0.715 0.058
H 0.346 1.027 1.879
C -1.487 1.991 0.145
O -1.513 2.642 1.415
C -0.797 3.269 0.352
H 1.620 -3.428 0.673
Cl 3.171 -2.612 -0.879
H -1.691 0.108 -1.765
H -1.238 4.185 -0.021
H -2.434 2.014 -0.383
C 0.921 -0.810 0.920
C 0.719 -1.665 -0.164
H -0.390 -1.981 -1.971
H 0.281 3.258 0.460
H 1.052 -3.613 -0.998
C 0.203 0.371 1.031
C -0.952 -0.144 -1.015
C 1.503 -2.930 -0.285

Structure: ClCc1ccc([C@@H]2CO2)cc1